Computed positions (Å), relaxed molecules. Atoms in the order of the SMILES, hydrogens last

# CC(=O)O/C=C/C=C/C=C/[N+](=O)[O-]

Positions:
C1 3.167 2.668 3.306
C2 2.940 1.476 2.432
O3 3.698 0.567 2.249
O4 1.706 1.557 1.843
C5 1.349 0.535 1.003
C6 0.146 0.558 0.419
C7 -0.280 -0.492 -0.472
C8 -1.486 -0.514 -1.076
C9 -1.887 -1.577 -1.960
C10 -3.080 -1.605 -2.564
N11 -3.439 -2.694 -3.447
O12 -4.551 -2.623 -3.958
O13 -2.638 -3.600 -3.634
H14 3.086 3.575 2.711
H15 2.397 2.706 4.073
H16 4.148 2.601 3.761
H17 2.088 -0.240 0.870
H18 -0.529 1.379 0.620
H19 0.414 -1.305 -0.656
H20 -2.188 0.292 -0.899
H21 -1.199 -2.391 -2.150
H22 -3.863 -0.872 -2.473

# COC(=O)C[C@@](N)(O)CCO

Positions:
C1 -2.806 -1.701 -1.398
O2 -1.376 -1.587 -1.396
C3 -0.857 -1.093 -0.274
O4 -1.536 -0.813 0.692
C5 0.636 -0.949 -0.368
C6 1.096 0.533 -0.388
N7 2.213 0.601 -1.297
O8 0.037 1.362 -0.863
C9 1.577 1.032 0.974
C10 0.585 0.903 2.117
O11 -0.655 1.546 1.831
H12 -3.059 -2.123 -2.363
H13 -3.256 -0.720 -1.277
H14 -3.134 -2.351 -0.593
H15 1.089 -1.470 0.475
H16 0.970 -1.434 -1.281
H17 2.537 1.560 -1.342
H18 1.893 0.364 -2.229
H19 -0.419 1.712 -0.083
H20 1.846 2.085 0.852
H21 2.486 0.488 1.235
H22 0.402 -0.149 2.346
H23 1.004 1.369 3.007
H24 -1.272 0.835 1.625